Deprotonation enthalpies (computed, gas phase, 298.15 K, from a machine-learned potential, ±2 kJ/mol)

CCCC(C)S

| ion formed | atom | deprotonation enthalpy (kJ/mol) |
| --- | --- | --- |
| CCCC(C)[S-] | S | 1473.8 |

CCCC(C)S(C)(=O)=O

| ion formed | atom | deprotonation enthalpy (kJ/mol) |
| --- | --- | --- |
| [CH2-]S(=O)(=O)C(C)CCC | C | 1531.3 |
| CCC[C-](C)S(C)(=O)=O | C | 1547.4 |

CCCC(C)[N+](=O)[O-]

| ion formed | atom | deprotonation enthalpy (kJ/mol) |
| --- | --- | --- |
| CCC[C-](C)[N+](=O)[O-] | C | 1493.2 |

COC(=O)C(C)CCO

| ion formed | atom | deprotonation enthalpy (kJ/mol) |
| --- | --- | --- |
| COC(=O)[C-](C)CCO | C | 1516.9 |
| COC(=O)C(C)CC[O-] | O | 1552.3 |

COC(=O)C(C)CF

| ion formed | atom | deprotonation enthalpy (kJ/mol) |
| --- | --- | --- |
| COC(=O)[C-](C)CF | C | 1512.0 |

COC(=O)C(C)CSC

| ion formed | atom | deprotonation enthalpy (kJ/mol) |
| --- | --- | --- |
| COC(=O)[C-](C)CSC | C | 1517.1 |

COC(=O)CC(C)C=O

| ion formed | atom | deprotonation enthalpy (kJ/mol) |
| --- | --- | --- |
| COC(=O)C[C-](C)C=O | C | 1494.8 |
| COC(=O)[CH-]C(C)C=O | C | 1507.8 |

COC(=O)CC(C)OC

| ion formed | atom | deprotonation enthalpy (kJ/mol) |
| --- | --- | --- |
| COC(=O)[CH-]C(C)OC | C | 1522.1 |